Calculated proton affinities of CC(=O)Nc1ccc([SiH3])cc1 (isolated molecules, 298.15 K, machine-learned potential, ±2 kJ/mol)

ion formed: atom | proton affinity (kJ/mol)
CC(=[OH+])Nc1ccc([SiH3])cc1: O | 886